## Reaction enthalpies from bond strengths (computed, isolated molecules, 298.15 K, bond dissociation enthalpies in kJ/mol, ±2 kJ/mol)

C#Cc1ccnc(F)n1 + F -> Fc1ccnc(F)n1 + C#C: ΔH 39 kJ/mol
  broken: C-C in C#Cc1ccnc(F)n1 556, F-H in F 570
  formed: C-F in Fc1ccnc(F)n1 530, C-H in C#C 557